Bond lengths and angles of O/C=C/C=C\C=C\c1ccccc1, calculated (isolated molecules, atoms numbered as in the SMILES, hydrogens last)

{"bond": "O1-C2", "length_angstrom": 1.356}
{"bond": "C2=C3", "length_angstrom": 1.341}
{"bond": "C3-C4", "length_angstrom": 1.446}
{"bond": "C4=C5", "length_angstrom": 1.352}
{"bond": "C5-C6", "length_angstrom": 1.444}
{"bond": "C6=C7", "length_angstrom": 1.347}
{"bond": "C7-C8", "length_angstrom": 1.462}
{"bond": "C8:C9", "length_angstrom": 1.399}
{"bond": "C9:C10", "length_angstrom": 1.390}
{"bond": "C10:C11", "length_angstrom": 1.389}
{"bond": "C11:C12", "length_angstrom": 1.393}
{"bond": "C12:C13", "length_angstrom": 1.386}
{"bond": "C13:C8", "length_angstrom": 1.401}

{"angle": "O1-C2-C3", "value_degrees": 126.2}
{"angle": "C2-C3-C4", "value_degrees": 121.5}
{"angle": "C3-C4-C5", "value_degrees": 126.5}
{"angle": "C4-C5-C6", "value_degrees": 126.0}
{"angle": "C5-C6-C7", "value_degrees": 122.6}
{"angle": "C6-C7-C8", "value_degrees": 126.8}
{"angle": "C7-C8-C9", "value_degrees": 118.7}
{"angle": "C7-C8-C13", "value_degrees": 123.2}
{"angle": "C9-C8-C13", "value_degrees": 118.1}
{"angle": "C8-C9-C10", "value_degrees": 121.2}
{"angle": "C9-C10-C11", "value_degrees": 120.0}
{"angle": "C10-C11-C12", "value_degrees": 119.4}
{"angle": "C11-C12-C13", "value_degrees": 120.4}
{"angle": "C12-C13-C8", "value_degrees": 120.8}